**Heats of reaction (computed, gas phase, 298.15 K, ±2 kJ/mol)**

| reaction | type | heat of reaction (kJ/mol) |
| --- | --- | --- |
| COCOC(=O)NC(O)Cl + Cl (hydrogen chloride) → COCOC(=O)NCO + ClCl (chlorine) | reverse of the chlorination of a saturated carbon | 131.7 |
| COCOC(=O)O + NCO → COCOC(=O)NCO + O (water) | reverse of the hydrolysis of the C(=O)-N bond | -32.4 |
| N=C(S)CC(O)CO → N=C(S)CC1CO1 + O (water) | reverse of the opening of the epoxide with water | 104.2 |
| N=C(S)C(Cl)C1CO1 + Cl (hydrogen chloride) → N=C(S)CC1CO1 + ClCl (chlorine) | reverse of the chlorination of a saturated carbon | 109.6 |
| COC(=O)CC(C)(O)C#N → COC(=O)CC(C)=O + C#N (hydrogen cyanide) | reverse of the addition of hydrogen cyanide to the carbonyl group | 59.6 |
| COC(=O)CC(C)(O)OC → COC(=O)CC(C)=O + CO (methanol) | reverse of the addition of methanol to the carbonyl group | 54.8 |
| CCN1CC1 + CO (methanol) → OCCN1CC1 + C (methane) | reverse of the exchange of groups with methane | -29.8 |
| C=CN1CC1 + O (water) → OCCN1CC1 | reverse of the loss of water | -42.0 |